**Heats of reaction, computed (isolated molecules, 298.15 K, ±0.8 kcal/mol)**

reaction	heat of reaction (kcal/mol)
CC(=O)CN1C(=O)CC(=O)NC1=O + methanol, CO ⇌ COC(C)(O)CN1C(=O)CC(=O)NC1=O	-10.0
CC(=O)CN1C(=O)CC(=O)NC1=O + chlorine, ClCl ⇌ CC(=O)C(Cl)N1C(=O)CC(=O)NC1=O + hydrogen chloride, Cl	-24.0
CC(=O)CN1C(=O)CC(=O)NC1=O + methylamine, CN ⇌ CN=C(C)CN1C(=O)CC(=O)NC1=O + water, O	-1.4
CC(=O)CN1C(=O)CC(=O)NC1=O + methane, C ⇌ ethane, CC + O=CCN1C(=O)CC(=O)NC1=O	11.1
CC(=O)CN1C(=O)CC(=O)NC1=O + hydroxylamine, NO ⇌ CC(CN1C(=O)CC(=O)NC1=O)=NO + water, O	-9.8
CC(=O)CN1C(=O)CC(=O)NC1=O + water, O ⇌ CC(O)(O)CN1C(=O)CC(=O)NC1=O	-6.1
CC(=O)CN1C(=O)CC(=O)NC1=O + chlorine, ClCl ⇌ O=C(CCl)CN1C(=O)CC(=O)NC1=O + hydrogen chloride, Cl	-24.1
CC(=O)CN1C(=O)CC(=O)NC1=O + hydrogen, [H][H] ⇌ CC(O)CN1C(=O)CC(=O)NC1=O	-15.0
CCc1c[nH]c(NC(C)=O)n1 + methane, C ⇌ ethane, CC + CCc1c[nH]c(NC=O)n1	9.4
CCc1c[nH]c(NC(C)=O)n1 + chlorine, ClCl ⇌ CCc1nc(NC(C)=O)[nH]c1Cl + hydrogen chloride, Cl	-26.4
CCc1c[nH]c(NC(C)=O)n1 + chlorine, ClCl ⇌ CC(=O)Nc1nc(CCCl)c[nH]1 + hydrogen chloride, Cl	-29.3
CCc1c[nH]c(NC(C)=O)n1 + water, O ⇌ acetic acid, CC(=O)O + CCc1c[nH]c(N)n1	6.6
CCc1c[nH]c(NC(C)=O)n1 + nitric acid, O[N+](=O)[O-] ⇌ CCc1nc(NC(C)=O)[nH]c1[N+](=O)[O-] + water, O	-29.9
CCc1c[nH]c(NC(C)=O)n1 + chlorine, ClCl ⇌ CC(=O)Nc1nc(C(C)Cl)c[nH]1 + hydrogen chloride, Cl	-30.6
COC(=O)CNc1cccc(Br)c1 + nitric acid, O[N+](=O)[O-] ⇌ COC(=O)CNc1cc(Br)ccc1[N+](=O)[O-] + water, O	-30.8
COC(=O)CNc1cccc(Br)c1 + methane, C ⇌ CCNc1cccc(Br)c1 + methyl formate, COC=O	8.9
COC(=O)CNc1cccc(Br)c1 + chlorine, ClCl ⇌ COC(=O)C(Cl)Nc1cccc(Br)c1 + hydrogen chloride, Cl	-29.9
COC(=O)CNc1cccc(Br)c1 + chlorine, ClCl ⇌ O=C(CNc1cccc(Br)c1)OCCl + hydrogen chloride, Cl	-27.6
COC(=O)CNc1cccc(Br)c1 + hydrogen chloride, Cl ⇌ COC(=O)CNc1cccc(Cl)c1 + hydrogen bromide, Br	1.1
COC(=O)CNc1cccc(Br)c1 + chlorine, ClCl ⇌ COC(=O)CNc1ccc(Cl)c(Br)c1 + hydrogen chloride, Cl	-27.0
COC(=O)CNc1cccc(Br)c1 + chlorine, ClCl ⇌ COC(=O)CNc1cccc(Br)c1Cl + hydrogen chloride, Cl	-27.9
COC(=O)CNc1cccc(Br)c1 + water, O ⇌ methanol, CO + O=C(O)CNc1cccc(Br)c1	5.3